# Bond lengths and angles of C#C[C@H]1CCC[C@H]2CCC[C@]21[N+](=O)[O-] (calculated, gas phase, atoms numbered as in the SMILES, hydrogens last)

bond	length (Å)
C1#C2	1.205
C2-C3	1.463
C3-C4	1.533
C4-C5	1.522
C5-C6	1.522
C6-C7	1.528
C7-C8	1.531
C8-C9	1.545
C9-C10	1.544
C10-C11	1.523
C11-N12	1.534
N12=O13	1.220
N12-O14	1.222
C11-C3	1.535
C11-C7	1.538
C1-H15	1.062
C3-H16	1.092
C4-H17	1.092
C4-H18	1.090
C5-H19	1.090
C5-H20	1.094
C6-H21	1.091
C6-H22	1.094
C7-H23	1.091
C8-H24	1.089
C8-H25	1.090
C9-H26	1.089
C9-H27	1.087
C10-H28	1.089
C10-H29	1.085

angle	value (degrees)
C1-C2-C3	179.1
C2-C3-C4	111.6
C2-C3-C11	110.9
C4-C3-C11	111.3
C3-C4-C5	110.9
C4-C5-C6	110.6
C5-C6-C7	112.0
C6-C7-C8	111.9
C6-C7-C11	110.5
C8-C7-C11	102.4
C7-C8-C9	105.0
C8-C9-C10	106.0
C9-C10-C11	105.8
C10-C11-N12	109.2